Computed tautomeric equilibria (gas phase, 298.15 K, from a machine-learned potential, ±2 kJ/mol):

tautomer A: tautomer B, ΔH (A to B) (kJ/mol), ΔG (A to B) (kJ/mol)
- COC(O)=CC(O)=C(O)CC#N: COC(=O)CC(=O)C(O)CC#N, -118.8, -116.6
- COC(=O)CC(O)=C(O)CC#N: COC(=O)CC(=O)C(O)CC#N, -30.9, -30.2
- COC(O)=CC(=O)C(O)CC#N: COC(=O)CC(=O)C(O)CC#N, -24.7, -27.2
- COC(O)=CC(O)C(=O)CC#N: COC(=O)CC(=O)C(O)CC#N, -107.0, -103.9